Reaction enthalpies from bond strengths (calculated, isolated molecules, 298.15 K, bond dissociation enthalpies in kJ/mol, machine-learned potential, ±2 kJ/mol)

CC(C)N1CCC([N+](=O)[O-])C1 + chlorine, ClCl → chloromethane, CCl + CC(Cl)N1CCC([N+](=O)[O-])C1; broken C-C in CC(C)N1CCC([N+](=O)[O-])C1 347.1, Cl-Cl in chlorine, ClCl 242.0; formed C-Cl in chloromethane, CCl 349.7, C-Cl in CC(Cl)N1CCC([N+](=O)[O-])C1 349.7; ΔH 589.1 - 699.4 = -110.3 kJ/mol